Computed reaction energies (gas phase, 298.15 K, ±0.6 to 1.1 kcal/mol)

reaction	type	reaction enthalpy (kcal/mol)	ΔG (kcal/mol)
O=C1OC(F)CC1S + chlorine, ClCl = O=C1OC(F)(Cl)CC1S + hydrogen chloride, Cl	chlorination of a saturated carbon	-27.9	-27.3
O=C1OC(F)CC1S + chlorine, ClCl = O=C1OC(F)CC1(S)Cl + hydrogen chloride, Cl	chlorination of a saturated carbon	-24.5	-23.7
C[Si](C)(C)CC(O)C=O + chlorine, ClCl = C[Si](C)(CCl)CC(O)C=O + hydrogen chloride, Cl	chlorination of a saturated carbon	-26.6	-25.9
C[Si](C)(C)CC(O)C=O + water, O = C[Si](C)(C)CC(O)C(O)O	hydration of the carbonyl group	-8.7	3.1
C[Si](C)(C)CC(O)C=O + methane, C = CC(O)C=O + C[Si](C)(C)C	exchange of groups with methane	1.4	0.5
C[Si](C)(C)CC(O)C=O + hydrogen peroxide, OO = C[Si](C)(C)CC(O)C(=O)O + water, O	oxidation of the C(=O)-H group with hydrogen peroxide	-87.2	-85.9
C[Si](C)(C)CC(O)C=O + hydroxylamine, NO = C[Si](C)(C)CC(O)C=NO + water, O	oxime formation	-10.8	-9.3
C[Si](C)(C)CC(O)C=O + methane, C = CC[Si](C)(C)C + O=CCO	exchange of groups with methane	8.2	5.6
C[Si](C)(C)CC(O)C=O + methylamine, CN = CN=CC(O)C[Si](C)(C)C + water, O	imine formation with methylamine	-5.8	-4.3
C[Si](C)(C)CC(O)C=O = C[Si](C)(C)C=CC=O + water, O	loss of water	10.4	-1.6
N#Cc1ccc(CO[SiH2]Br)cc1 + water, O = NC(=O)c1ccc(CO[SiH2]Br)cc1	addition of water to the C≡N bond	-16.8	-5.4
N#Cc1ccc(CO[SiH2]Br)cc1 + nitric acid, O[N+](=O)[O-] = N#Cc1ccc(CO[SiH2]Br)c([N+](=O)[O-])c1 + water, O	nitration of the aromatic ring with nitric acid	-26.0	-23.9
N#Cc1ccc(CO[SiH2]Br)cc1 + nitric acid, O[N+](=O)[O-] = N#Cc1ccc(CO[SiH2]Br)cc1[N+](=O)[O-] + water, O	nitration of the aromatic ring with nitric acid	-22.9	-21.1
N#Cc1ccc(CO[SiH2]Br)cc1 + methane, C = hydrogen cyanide, C#N + Cc1ccc(CO[SiH2]Br)cc1	exchange of groups with methane	8.2	7.0
N#Cc1ccc(CO[SiH2]Br)cc1 + chlorine, ClCl = N#Cc1ccc(CO[SiH2]Br)c(Cl)c1 + hydrogen chloride, Cl	chlorination of the aromatic ring	-27.5	-26.9
N#Cc1ccc(CO[SiH2]Br)cc1 + chlorine, ClCl = N#Cc1ccc(CO[SiH2]Br)cc1Cl + hydrogen chloride, Cl	chlorination of the aromatic ring	-26.7	-25.9
N#Cc1ccc(CO[SiH2]Br)cc1 + chlorine, ClCl = N#Cc1ccc(C(Cl)O[SiH2]Br)cc1 + hydrogen chloride, Cl	chlorination of a saturated carbon	-29.2	-28.6
N#Cc1ccc(CO[SiH2]Br)cc1 + methane, C = CO[SiH2]Br + Cc1ccc(C#N)cc1	exchange of groups with methane	3.8	-0.2
NC#CCP(CC(N)=O)c1c(NN)nc2nnsc2c1N + hydrogen, [H][H] = NC=CCP(CC(N)=O)c1c(NN)nc2nnsc2c1N	hydrogenation of the C#C bond to C=C	-46.7	-37.7
NC#CCP(CC(N)=O)c1c(NN)nc2nnsc2c1N + chlorine, ClCl = NC#CC(Cl)P(CC(N)=O)c1c(NN)nc2nnsc2c1N + hydrogen chloride, Cl	chlorination of a saturated carbon	-26.8	-27.6
NC#CCP(CC(N)=O)c1c(NN)nc2nnsc2c1N + methane, C = CCP(CC#CN)c1c(NN)nc2nnsc2c1N + formamide, NC=O	exchange of groups with methane	10.9	6.1
NC#CCP(CC(N)=O)c1c(NN)nc2nnsc2c1N + water, O = ammonia, N + NC#CCP(CC(=O)O)c1c(NN)nc2nnsc2c1N	hydrolysis of the C(=O)-N bond	4.0	2.6
NC#CCP(CC(N)=O)c1c(NN)nc2nnsc2c1N + methane, C = CC#CN + CP(CC(N)=O)c1c(NN)nc2nnsc2c1N	exchange of groups with methane	2.0	-2.2
NC#CCP(CC(N)=O)c1c(NN)nc2nnsc2c1N + chlorine, ClCl = NC#CCP(c1c(NN)nc2nnsc2c1N)C(Cl)C(N)=O + hydrogen chloride, Cl	chlorination of a saturated carbon	-24.2	-24.6